Enthalpies of homolysis of NCC(=O)C1CC(C#Cc2nccc3snnc23)CCO1 (computed, isolated molecules, 298.15 K, ±3 kJ/mol):

bond: radicals formed | enthalpy of homolysis (kJ/mol)
C-H: N[CH]C(=O)C1CC(C#Cc2nccc3snnc23)CCO1 + [H] (hydrogen atom) | 312.5
C-C: [CH2]N + O=[C]C1CC(C#Cc2nccc3snnc23)CCO1 | 329.6
C-C: NC[C]=O + C(#CC1C[CH]OCC1)c1nccc2snnc12 | 336.5
C-N: [NH2] (amino radical) + [CH2]C(=O)C1CC(C#Cc2nccc3snnc23)CCO1 | 339.7
C-H: NCC(=O)[C]1CC(C#Cc2nccc3snnc23)CCO1 + [H] (hydrogen atom) | 345.3
C-H: NCC(=O)C1C[C](C#Cc2nccc3snnc23)CCO1 + [H] (hydrogen atom) | 350.3
C-H: NCC(=O)C1CC(C#Cc2nccc3snnc23)C[CH]O1 + [H] (hydrogen atom) | 404.5
N-H: [NH]CC(=O)C1CC(C#Cc2nccc3snnc23)CCO1 + [H] (hydrogen atom) | 418.4
C-H: NCC(=O)C1[CH]C(C#Cc2nccc3snnc23)CCO1 + [H] (hydrogen atom) | 424.5
C-H: NCC(=O)C1CC(C#Cc2nccc3snnc23)[CH]CO1 + [H] (hydrogen atom) | 425.5
C-H: NCC(=O)C1CC(C#Cc2n[c]cc3snnc23)CCO1 + [H] (hydrogen atom) | 453.8
C-H: NCC(=O)C1CC(C#Cc2nc[c]c3snnc23)CCO1 + [H] (hydrogen atom) | 478.3
C-C: NCC(=O)C1C[CH]CCO1 + [C]#Cc1nccc2snnc12 | 527.8
C-C: [C]#CC1CCOC(C(=O)CN)C1 + [c]1nccc2snnc12 | 558.9